**Bond strengths of COC1COC(CO)C1 (computed, isolated molecules, 298.15 K, ±0.5 kcal/mol)**

bond	radicals formed	bond dissociation enthalpy (kcal/mol)
C-O	methyl radical ([CH3]) + [O]C1COC(CO)C1	84.1
C-O	methoxy radical (C[O]) + OCC1C[CH]CO1	85.8
C-C	COC1C[CH]OC1 + [CH2]O	86.1
C-H	COC1[CH]OC(CO)C1 + hydrogen atom ([H])	94.0
C-H	COC1COC([CH]O)C1 + hydrogen atom ([H])	94.1
C-H	COC1CO[C](CO)C1 + hydrogen atom ([H])	94.3
C-H	[CH2]OC1COC(CO)C1 + hydrogen atom ([H])	96.3
C-H	CO[C]1COC(CO)C1 + hydrogen atom ([H])	96.6
C-O	[CH2]C1CC(OC)CO1 + hydroxyl radical ([OH])	97.2
C-H	COC1[CH]C(CO)OC1 + hydrogen atom ([H])	99.6
O-H	COC1COC(C[O])C1 + hydrogen atom ([H])	107.4